## Reaction energies (calculated, gas phase, 298.15 K, from a machine-learned potential, ±0.02 eV)

{"reaction": "C=C(C)CS(=O)(=O)O + water (O) = CC(C)(O)CS(=O)(=O)O", "heat_of_reaction_ev": -0.627, "gibbs_energy_of_reaction_ev": -0.096}
{"reaction": "C=C(C)CS(=O)(=O)O + methane (C) = C=CCS(=O)(=O)O + ethane (CC)", "heat_of_reaction_ev": 0.280, "gibbs_energy_of_reaction_ev": 0.231}
{"reaction": "C=C(C)CS(=O)(=O)O + hydrogen bromide (Br) = CC(CBr)CS(=O)(=O)O", "heat_of_reaction_ev": -0.639, "gibbs_energy_of_reaction_ev": -0.157}
{"reaction": "C=C(C)CS(=O)(=O)O + hydrogen ([H][H]) = CC(C)CS(=O)(=O)O", "heat_of_reaction_ev": -1.214, "gibbs_energy_of_reaction_ev": -0.841}
{"reaction": "C=C(C)CS(=O)(=O)O + 1,3-butadiene (C=CC=C) = CC1(CS(=O)(=O)O)CC=CCC1", "heat_of_reaction_ev": -1.638, "gibbs_energy_of_reaction_ev": -0.960}
{"reaction": "C=C(C)CS(=O)(=O)O + hydrogen chloride (Cl) = CC(CCl)CS(=O)(=O)O", "heat_of_reaction_ev": -0.520, "gibbs_energy_of_reaction_ev": -0.055}
{"reaction": "C=C(C)CS(=O)(=O)O + hydrogen chloride (Cl) = CC(C)(Cl)CS(=O)(=O)O", "heat_of_reaction_ev": -0.656, "gibbs_energy_of_reaction_ev": -0.150}
{"reaction": "C=C(C)CS(=O)(=O)O + chlorine (ClCl) = C=C(C)C(Cl)S(=O)(=O)O + hydrogen chloride (Cl)", "heat_of_reaction_ev": -1.034, "gibbs_energy_of_reaction_ev": -1.010}